Calculated positions (Å) and forces (eV/Å, ±0.009), distorted molecules. Atoms in the order of the SMILES, hydrogens last

COC[C@@H]1O[C@H]1C(F)F:

Energy above the relaxed shape: 5.136 eV

atom x y z Fx Fy Fz
C1 1.401 1.484 2.055 -0.349 -11.667 -4.602
O2 0.823 1.779 0.930 -2.523 9.112 2.007
C3 0.619 1.401 -0.231 -1.782 -8.410 -1.378
C4 -0.389 0.157 -0.198 -2.021 4.622 3.849
O5 0.164 -1.072 0.513 -0.505 1.383 -2.556
C6 -0.230 -0.964 -0.905 0.721 -5.826 -3.804
C7 -1.421 -1.860 -1.336 -1.740 -0.435 5.388
F8 -1.885 -1.384 -2.461 -0.229 -0.310 -1.655
F9 -1.091 -3.231 -1.384 -0.168 2.177 -0.679
H10 2.366 1.192 1.706 1.506 -0.614 1.289
H11 1.361 2.048 2.804 -0.693 5.347 5.487
H12 0.684 0.429 2.233 2.700 2.070 1.307
H13 0.291 2.007 -0.927 -1.857 4.020 -2.853
H14 1.297 0.804 -0.705 3.751 -0.942 -1.199
H15 -1.412 0.433 0.139 0.649 -0.364 0.031
H16 0.485 -1.014 -1.794 -0.079 -0.017 1.651
H17 -2.352 -1.805 -0.478 2.620 -0.145 -2.284

C=C(CO/C=C/Br)c1ccc([N+](=O)[O-])cc1:

Energy above the relaxed shape: 0.357 eV

atom x y z Fx Fy Fz
C1 -1.893 -0.341 2.087 -0.159 0.697 1.388
C2 -0.930 0.089 1.306 0.972 -0.818 -2.336
C3 -0.064 1.206 1.654 0.652 1.509 1.898
O4 1.318 0.840 1.544 -0.732 -0.637 -0.031
C5 2.222 1.768 1.895 -0.170 0.028 -0.660
C6 1.953 3.017 2.244 0.351 0.979 0.392
Br7 3.388 4.228 2.572 -0.233 -0.270 -0.032
C8 -0.670 -0.521 -0.048 -0.856 -0.797 0.471
C9 -0.146 0.217 -1.124 -0.012 0.022 0.859
C10 0.043 -0.330 -2.359 0.039 -0.925 -0.993
C11 -0.306 -1.682 -2.541 0.499 1.524 -0.668
N12 -0.134 -2.266 -3.870 0.429 0.582 -1.062
O13 -0.432 -3.412 -4.071 -0.708 -1.761 0.777
O14 0.304 -1.576 -4.781 0.258 1.082 0.389
C15 -0.832 -2.426 -1.541 -1.128 -1.670 1.637
C16 -1.042 -1.864 -0.251 1.141 1.047 -2.028
H17 -2.009 0.135 3.055 -0.158 -0.202 -0.029
H18 -2.566 -1.102 1.811 -0.652 -0.663 -0.257
H19 -0.256 2.072 1.009 0.062 -0.014 0.040
H20 -0.268 1.520 2.723 0.197 -0.181 -1.073
H21 3.220 1.415 1.718 0.243 -0.048 0.213
H22 0.994 3.489 2.373 -0.016 -0.218 -0.023
H23 0.143 1.230 -0.961 0.117 0.549 0.042
H24 0.448 0.220 -3.206 -0.118 -0.083 0.342
H25 -1.118 -3.476 -1.751 0.287 0.839 0.207
H26 -1.422 -2.440 0.548 -0.309 -0.571 0.536

O=C1NC(=O)[C@H](C(F)(F)F)[C@@H]1CO:

Energy above the relaxed shape: 0.281 eV

atom x y z Fx Fy Fz
O1 -0.050 -1.678 1.962 0.004 -0.049 0.023
C2 -0.289 -0.662 1.357 0.011 0.038 0.001
N3 -1.483 0.029 1.404 -0.031 -0.024 -0.014
C4 -1.564 1.086 0.513 0.059 0.057 -0.035
O5 -2.471 1.866 0.430 -0.016 -0.021 0.017
C6 -0.291 1.039 -0.341 0.131 0.432 0.053
C7 -0.656 0.537 -1.726 1.708 3.957 0.192
F8 0.419 0.481 -2.518 0.569 0.340 -0.320
F9 -1.140 -0.596 -1.677 -2.298 -5.393 0.246
F10 -1.544 1.330 -2.314 -0.170 0.663 -0.239
C11 0.649 0.110 0.445 0.022 0.001 -0.018
C12 1.624 -0.819 -0.281 -0.010 -0.005 0.009
O13 2.479 -1.439 0.651 -0.003 -0.008 0.007
H14 -2.244 -0.227 2.012 -0.001 0.000 0.012
H15 0.098 2.047 -0.466 0.014 0.012 0.072
H16 1.254 0.732 1.111 0.001 -0.004 -0.002
H17 2.254 -0.243 -0.953 -0.011 -0.008 -0.001
H18 1.078 -1.557 -0.874 0.016 -0.001 0.001
H19 1.921 -1.936 1.260 0.005 0.011 -0.006